# Calculated enthalpies of homolysis (gas phase, 298.15 K, from a machine-learned potential, ±2 kJ/mol)

## CC(=O)OC1CCC=CC1c1ccco1

bond  radicals formed                    enthalpy of homolysis (kJ/mol)
C-H   CC(=O)OC1CCC=CC1c1[c]cco1 + [H]    502.4
C-H   CC(=O)OC1CCC=CC1c1c[c]co1 + [H]    501.1
C-H   CC(=O)OC1CCC=CC1c1cc[c]o1 + [H]    500.3
C-H   CC(=O)OC1CCC=[C]C1c1ccco1 + [H]    461.8
C-H   CC(=O)OC1CC[C]=CC1c1ccco1 + [H]    459.8
C-O   C[C]=O + [O]C1CCC=CC1c1ccco1       422.9
C-H   CC(=O)OC1[CH]CC=CC1c1ccco1 + [H]   419.2
C-H   CC(=O)O[C]1CCC=CC1c1ccco1 + [H]    417.0
C-H   [CH2]C(=O)OC1CCC=CC1c1ccco1 + [H]  413.5
C-C   CC(=O)OC1[CH]C=CCC1 + [c]1ccco1    406.2
C-C   [CH3] + O=[C]OC1CCC=CC1c1ccco1     394.1
C-O   CC([O])=O + [CH]1CCC=CC1c1ccco1    382.1
C-H   CC(=O)OC1C[CH]C=CC1c1ccco1 + [H]   352.9
C-H   CC(=O)OC1CCC=C[C]1c1ccco1 + [H]    317.3

## CC(C)(C)C1CC=CCC1

bond  radicals formed              enthalpy of homolysis (kJ/mol)
C-H   CC(C)(C)C1CC=[C]CC1 + [H]    458.5
C-H   CC(C)(C)C1C[C]=CCC1 + [H]    456.5
C-H   [CH2]C(C)(C)C1CC=CCC1 + [H]  425.5
C-H   CC(C)(C)C1[CH]CC=CC1 + [H]   412.0
C-H   CC(C)(C)[C]1CC=CCC1 + [H]    405.8
C-C   [CH3] + C[C](C)C1CC=CCC1     359.1
C-H   CC(C)(C)C1C[CH]C=CC1 + [H]   352.6
C-H   CC(C)(C)C1[CH]C=CCC1 + [H]   351.2
C-C   C[C](C)C + [CH]1CC=CCC1      349.2

## CC(C)(C)C1CCC=CC1[Si](C)(C)C

bond  radicals formed                         enthalpy of homolysis (kJ/mol)
C-H   CC(C)(C)C1CC[C]=CC1[Si](C)(C)C + [H]    457.8
C-H   CC(C)(C)C1CCC=[C]C1[Si](C)(C)C + [H]    452.5
C-H   [CH2]C(C)(C)C1CCC=CC1[Si](C)(C)C + [H]  424.9
C-H   [CH2][Si](C)(C)C1C=CCCC1C(C)(C)C + [H]  423.6
C-H   CC(C)(C)C1[CH]CC=CC1[Si](C)(C)C + [H]   400.6
C-H   CC(C)(C)[C]1CCC=CC1[Si](C)(C)C + [H]    390.9
C-Si  C[Si](C)C1C=CCCC1C(C)(C)C + [CH3]       383.9
C-C   [CH3] + C[C](C)C1CCC=CC1[Si](C)(C)C     348.9
C-H   CC(C)(C)C1C[CH]C=CC1[Si](C)(C)C + [H]   347.8
C-H   CC(C)(C)C1CCC=C[C]1[Si](C)(C)C + [H]    345.5
C-C   C[C](C)C + C[Si](C)(C)C1[CH]CCC=C1      327.1
C-Si  CC(C)(C)C1[CH]C=CCC1 + C[Si](C)C        296.6

## CC(C)C1C=CCCC1Oc1ccccc1

bond  radicals formed                    enthalpy of homolysis (kJ/mol)
C-H   CC(C)C1C=CCCC1Oc1cc[c]cc1 + [H]    475.6
C-H   CC(C)C1C=CCCC1Oc1[c]cccc1 + [H]    471.1
C-H   CC(C)C1C=CCCC1Oc1c[c]ccc1 + [H]    470.6
C-H   CC(C)C1C=[C]CCC1Oc1ccccc1 + [H]    458.9
C-H   CC(C)C1[C]=CCCC1Oc1ccccc1 + [H]    456.2
C-O   CC(C)C1C=CCCC1[O] + [c]1ccccc1     425.6
C-H   [CH2]C(C)C1C=CCCC1Oc1ccccc1 + [H]  423.4
C-H   CC(C)C1C=CC[CH]C1Oc1ccccc1 + [H]   416.5
C-H   C[C](C)C1C=CCCC1Oc1ccccc1 + [H]    405.4
C-H   CC(C)C1C=CCC[C]1Oc1ccccc1 + [H]    398.3
C-C   [CH3] + C[CH]C1C=CCCC1Oc1ccccc1    369.4
C-H   CC(C)C1C=C[CH]CC1Oc1ccccc1 + [H]   352.1
C-H   CC(C)[C]1C=CCCC1Oc1ccccc1 + [H]    350.9
C-C   C[CH]C + [CH]1C=CCCC1Oc1ccccc1     301.4
C-O   CC(C)C1[CH]CCC=C1 + [O]c1ccccc1    285.0

## CC(C)C1CC=CCC1

bond  radicals formed           enthalpy of homolysis (kJ/mol)
C-H   CC(C)C1CC=[C]CC1 + [H]    458.5
C-H   CC(C)C1C[C]=CCC1 + [H]    456.7
C-H   [CH2]C(C)C1CC=CCC1 + [H]  423.5
C-H   CC(C)C1[CH]CC=CC1 + [H]   412.2
C-H   CC(C)[C]1CC=CCC1 + [H]    404.8
C-H   C[C](C)C1CC=CCC1 + [H]    403.4
C-C   [CH3] + C[CH]C1CC=CCC1    364.3
C-C   C[CH]C + [CH]1CC=CCC1     357.9
C-H   CC(C)C1[CH]C=CCC1 + [H]   352.7
C-H   CC(C)C1C[CH]C=CC1 + [H]   350.9

## CC1CCC=CC1P(C)C

bond  radicals formed            enthalpy of homolysis (kJ/mol)
C-H   CC1CC[C]=CC1P(C)C + [H]    457.0
C-H   CC1CCC=[C]C1P(C)C + [H]    452.9
C-H   [CH2]C1CCC=CC1P(C)C + [H]  425.5
C-H   CC1[CH]CC=CC1P(C)C + [H]   414.4
C-H   [CH2]P(C)C1C=CCCC1C + [H]  403.0
C-H   C[C]1CCC=CC1P(C)C + [H]    397.8
C-C   [CH3] + CP(C)C1[CH]CCC=C1  362.3
C-H   CC1C[CH]C=CC1P(C)C + [H]   348.5
C-H   CC1CCC=C[C]1P(C)C + [H]    341.4
C-P   C[P]C1C=CCCC1C + [CH3]     309.9
C-P   CC1[CH]C=CCC1 + C[P]C      234.9